## Enthalpies of homolysis, computed (isolated molecules, 298.15 K, ±0.5 kcal/mol)

### CCCCC(F)Br

bond: radicals formed | enthalpy of homolysis (kcal/mol)
C-C: [CH3] + [CH2]CCC(F)Br | 89.4
C-C: [CH2]C + [CH2]CC(F)Br | 89.0
C-C: [CH2]CC + [CH2]C(F)Br | 88.9
C-C: [CH2]CCC + F[CH]Br | 93.0
C-F: CCCC[CH]Br + [F] | 111.9
C-Br: CCCC[CH]F + [Br] | 71.0
C-H: [CH2]CCCC(F)Br + [H] | 101.6
C-H: C[CH]CCC(F)Br + [H] | 98.5
C-H: CC[CH]CC(F)Br + [H] | 99.5
C-H: CCC[CH]C(F)Br + [H] | 97.7
C-H: CCCC[C](F)Br + [H] | 98.3

### NCCC(=O)CCO

C-N: [NH2] + [CH2]CC(=O)CCO | 86.9
C-C: [CH2]N + [CH2]C(=O)CCO | 78.1
C-C: [CH2]CN + O=[C]CCO | 86.7
C-C: NCC[C]=O + [CH2]CO | 86.8
C-C: [CH2]C(=O)CCN + [CH2]O | 83.3
C-O: [CH2]CC(=O)CCN + [OH] | 96.2
N-H: [NH]CCC(=O)CCO + [H] | 100.9
C-H: N[CH]CC(=O)CCO + [H] | 92.2
C-H: NC[CH]C(=O)CCO + [H] | 93.3
C-H: NCCC(=O)[CH]CO + [H] | 94.0
C-H: NCCC(=O)C[CH]O + [H] | 94.7
O-H: NCCC(=O)CC[O] + [H] | 107.5

### COc1nn[nH]c1N

C-O: [CH3] + Nc1[nH]nnc1[O] | 55.1
C-O: C[O] + Nc1[c]nn[nH]1 | 108.0
C-N: COc1[c][nH]nn1 + [NH2] | 111.1
C-H: [CH2]Oc1nn[nH]c1N + [H] | 98.6
N-H: COC1=C(N)[N]N=N1 + [H] | 81.0
N-H: COc1nn[nH]c1[NH] + [H] | 79.8